**Calculated isomers (isolated molecules, 298.15 K)**

C14H14N2O5 (±0.013 eV)

{"isomer": "O=C(O[C@H]1CC[C@@H](C(=O)c2ccn[nH]2)C1)c1cocc1O", "enthalpy_above_the_lowest_of_these_ev": 0.000}
{"isomer": "O=C(O[C@H]1CC[C@H](C(=O)c2ccn[nH]2)C1)c1cocc1O", "enthalpy_above_the_lowest_of_these_ev": 0.005}

C7H7NO4 (±0.01 eV)

{"isomer": "N#CCCOC(=O)/C=C/C(=O)O", "enthalpy_above_the_lowest_of_these_ev": 0.000}
{"isomer": "N#CCCOC(=O)/C=C\\C(=O)O", "enthalpy_above_the_lowest_of_these_ev": 0.114}

C12H10ClN5O4S (±0.014 eV)

{"isomer": "CC(=O)OCc1c([N+](=O)[O-])cnc2nc(S[C@H]3C[C@@H]3Cl)nnc12", "enthalpy_above_the_lowest_of_these_ev": 0.000}
{"isomer": "CC(=O)OCc1c([N+](=O)[O-])cnc2nc(S[C@H]3C[C@H]3Cl)nnc12", "enthalpy_above_the_lowest_of_these_ev": 0.004}

C15H16O (±0.011 eV)

{"isomer": "CC#C[C@H]1CC[C@@H](c2ccc(C)cc2)C1=O", "enthalpy_above_the_lowest_of_these_ev": 0.000}
{"isomer": "CC#C[C@H]1CC[C@H](c2ccc(C)cc2)C1=O", "enthalpy_above_the_lowest_of_these_ev": 0.027}

C3H4BrNO2 (±0.007 eV)

{"isomer": "NC(=O)[C@H]1O[C@@H]1Br", "enthalpy_above_the_lowest_of_these_ev": 0.000}
{"isomer": "NC(=O)[C@H]1O[C@H]1Br", "enthalpy_above_the_lowest_of_these_ev": 0.019}

C6H11BrO (±0.008 eV)

{"isomer": "CO[C@H]1CCC[C@@H]1Br", "enthalpy_above_the_lowest_of_these_ev": 0.000}
{"isomer": "CO[C@H]1CCC[C@H]1Br", "enthalpy_above_the_lowest_of_these_ev": 0.052}

C16H16S3 (±0.013 eV)

{"isomer": "c1ccc2cc(S[C@H]3CS[C@@H]4CCS[C@@H]43)ccc2c1", "enthalpy_above_the_lowest_of_these_ev": 0.000}
{"isomer": "c1ccc2cc(S[C@H]3CS[C@H]4CCS[C@H]43)ccc2c1", "enthalpy_above_the_lowest_of_these_ev": 0.019}
{"isomer": "c1ccc2cc(S[C@H]3CS[C@H]4CCS[C@@H]43)ccc2c1", "enthalpy_above_the_lowest_of_these_ev": 0.314}
{"isomer": "c1ccc2cc(S[C@H]3CS[C@@H]4CCS[C@H]43)ccc2c1", "enthalpy_above_the_lowest_of_these_ev": 0.399}

C8H7Cl (±0.018 eV)

{"isomer": "C=Cc1cccc(Cl)c1", "enthalpy_above_the_lowest_of_these_ev": 0.000}
{"isomer": "C=Cc1ccc(Cl)cc1", "enthalpy_above_the_lowest_of_these_ev": 0.001}
{"isomer": "Cl/C=C/c1ccccc1", "enthalpy_above_the_lowest_of_these_ev": 0.032}
{"isomer": "Clc1ccc2c(c1)CC2", "enthalpy_above_the_lowest_of_these_ev": 0.537}
{"isomer": "Cl[C@H]1C=CC2=CC=C[C@@H]21", "enthalpy_above_the_lowest_of_these_ev": 1.064}
{"isomer": "C#C/C=C/C=C/C=C\\Cl", "enthalpy_above_the_lowest_of_these_ev": 2.585}